**Tautomeric equilibria, computed (gas phase, 298.15 K, ±1.9 kJ/mol)**

| tautomer A | tautomer B | ΔH (A to B) (kJ/mol) | ΔG (A to B) (kJ/mol) | B at equilibrium (%) |
| --- | --- | --- | --- | --- |
| CN(C)CCC(Br)C(=N)O | CN(C)CCC(Br)C(N)=O | -52.6 | -53.8 | >99 |
| CN(C)CCC(Br)=C(N)O | CN(C)CCC(Br)C(N)=O | -74.3 | -77.4 | >99 |